Calculated electron affinities of radicals (isolated molecules, 298.15 K, machine-learned potential, ±0.4 kcal/mol)

radical: anion; electron affinity (kcal/mol)
CO[CH]S(N)(=O)=O: CO[CH-]S(N)(=O)=O; 41.4
COCS([NH])(=O)=O: COCS([NH-])(=O)=O; 77.4